Isomers, calculated (isolated molecules, 298.15 K):

**C12H16N2O (±1 kJ/mol)**

isomer	relative enthalpy (kJ/mol)
CC(C)[C@H]1NC(=O)[C@H]1c1ccc(N)cc1	3
CC(C)[C@H]1NC(=O)[C@@H]1c1ccc(N)cc1	0

**C8H14O3 (±0.9 kJ/mol)**

isomer	relative enthalpy (kJ/mol)
CO[C@H]1CCC[C@@H]1OC(C)=O	0
CO[C@H]1CCC[C@H]1OC(C)=O	6

**C7H6F4O (±0.9 kJ/mol)**

isomer	relative enthalpy (kJ/mol)
C=C/C=C(/CF)C(=O)C(F)(F)F	8
C=C/C=C(\CF)C(=O)C(F)(F)F	0

**C12H12O2 (±1 kJ/mol)**

isomer	relative enthalpy (kJ/mol)
C=C[C@H](C=O)/C=C\Oc1ccccc1	0
C=C[C@H](C=O)/C=C/Oc1ccccc1	3

**C15H27BO4 (±1.3 kJ/mol)**

isomer	relative enthalpy (kJ/mol)
CC(=O)[C@H]1CCC[C@H]2CCC[C@](OC(C)C)(B(O)O)[C@H]21	13
CC(=O)[C@H]1CCC[C@@H]2CCC[C@@](OC(C)C)(B(O)O)[C@H]21	0
CC(=O)[C@H]1CCC[C@H]2CCC[C@](OC(C)C)(B(O)O)[C@@H]21	3
CC(=O)[C@H]1CCC[C@@H]2CCC[C@](OC(C)C)(B(O)O)[C@H]21	31

**C11H7N5O2S (±3 kJ/mol)**

isomer	relative enthalpy (kJ/mol)
O=S(=O)(c1ccc2cnncc2c1)c1cncnn1	300
Cc1nc(C(=O)Oc2ncnc3ccncc23)ns1	0
O=S(=O)(c1ccccn1)c1nnc2cccnc2n1	232